Reaction enthalpies from bond strengths, calculated (isolated molecules, 298.15 K, bond dissociation enthalpies in kJ/mol, ±3 kJ/mol)

O=[N+]([O-])c1ccc(C=C(O)CC2CCC2)cc1 + ClCl -> O=[N+]([O-])c1ccc(C=C(O)CCl)cc1 + ClC1CCC1: ΔH -92.8 kJ/mol
  broken: C-C in O=[N+]([O-])c1ccc(C=C(O)CC2CCC2)cc1 309.3, Cl-Cl in ClCl 242.0
  formed: C-Cl in O=[N+]([O-])c1ccc(C=C(O)CCl)cc1 279.1, C-Cl in ClC1CCC1 365.0

O=[N+]([O-])c1ccc(CC(O)=CCO)cc1 + F -> OCC=C(O)CF + O=[N+]([O-])c1ccccc1: ΔH 69.4 kJ/mol
  broken: C-C in O=[N+]([O-])c1ccc(CC(O)=CCO)cc1 382.5, F-H in F 570.3
  formed: C-F in OCC=C(O)CF 409.1, C-H in O=[N+]([O-])c1ccccc1 474.3